Tautomeric equilibria (calculated, gas phase, 298.15 K, ±1.5 kJ/mol)

tautomer A	tautomer B	ΔH (A to B) (kJ/mol)	ΔG (A to B) (kJ/mol)	B at equilibrium (%)
NCc1cc(N)no1	N=c1cc(CN)o[nH]1	79.4	80.1	<1